Bond lengths and angles of Oc1cccc(CN[C@@H]2O[C@@H]3C[C@@H]4CCN[C@@H]4N[C@H]3CS2)c1, computed (isolated molecules, atoms numbered as in the SMILES, hydrogens last):

| bond | length (Å) |
| --- | --- |
| O1-C2 | 1.366 |
| C2:C3 | 1.388 |
| C3:C4 | 1.393 |
| C4:C5 | 1.387 |
| C5:C6 | 1.397 |
| C6-C7 | 1.505 |
| C7-N8 | 1.468 |
| N8-C9 | 1.423 |
| C9-O10 | 1.414 |
| O10-C11 | 1.419 |
| C11-C12 | 1.511 |
| C12-C13 | 1.528 |
| C13-C14 | 1.525 |
| C14-C15 | 1.536 |
| C15-N16 | 1.475 |
| N16-C17 | 1.472 |
| C17-N18 | 1.448 |
| N18-C19 | 1.458 |
| C19-C20 | 1.519 |
| C20-S21 | 1.808 |
| C6:C22 | 1.389 |
| C22:C2 | 1.392 |
| S21-C9 | 1.816 |
| C19-C11 | 1.524 |
| C17-C13 | 1.528 |
| O1-H23 | 0.959 |
| C3-H24 | 1.083 |
| C4-H25 | 1.081 |
| C5-H26 | 1.081 |
| C7-H27 | 1.093 |
| C7-H28 | 1.090 |
| N8-H29 | 1.013 |
| C9-H30 | 1.095 |
| C11-H31 | 1.100 |
| C12-H32 | 1.093 |
| C12-H33 | 1.091 |
| C13-H34 | 1.090 |
| C14-H35 | 1.091 |
| C14-H36 | 1.089 |
| C15-H37 | 1.090 |
| C15-H38 | 1.091 |
| N16-H39 | 1.008 |
| C17-H40 | 1.096 |
| N18-H41 | 1.012 |
| C19-H42 | 1.097 |
| C20-H43 | 1.091 |
| C20-H44 | 1.091 |
| C22-H45 | 1.082 |

| angle | value (degrees) |
| --- | --- |
| O1-C2-C3 | 122.5 |
| O1-C2-C22 | 117.1 |
| C3-C2-C22 | 120.4 |
| C2-C3-C4 | 119.4 |
| C3-C4-C5 | 120.6 |
| C4-C5-C6 | 119.9 |
| C5-C6-C7 | 120.3 |
| C5-C6-C22 | 119.7 |
| C7-C6-C22 | 120.0 |
| C6-C7-N8 | 110.7 |
| C7-N8-C9 | 113.4 |
| N8-C9-O10 | 110.9 |
| N8-C9-S21 | 107.5 |
| O10-C9-S21 | 111.9 |